**Bond dissociation enthalpies (computed, gas phase, 298.15 K, ±2 kJ/mol)**

**C=Cc1cccc(C(=O)NCC(F)(F)F)c1**

| bond | radicals formed | bond dissociation enthalpy (kJ/mol) |
| --- | --- | --- |
| C-C | [CH2]NC(=O)c1cccc(C=C)c1 + F[C](F)F | 386.1 |
| C-H | C=Cc1cccc(C(=O)N[CH]C(F)(F)F)c1 + [H] | 393.9 |
| C-N | C=Cc1cccc(C([NH])=O)c1 + [CH2]C(F)(F)F | 399.3 |
| C-N | C=Cc1cccc([C]=O)c1 + [NH]CC(F)(F)F | 405.3 |
| C-C | C=Cc1c[c]ccc1 + O=[C]NCC(F)(F)F | 428.2 |
| C-H | C=[C]c1cccc(C(=O)NCC(F)(F)F)c1 + [H] | 433.3 |
| N-H | C=Cc1cccc(C(=O)[N]CC(F)(F)F)c1 + [H] | 448.6 |
| C-H | C=Cc1[c]c(C(=O)NCC(F)(F)F)ccc1 + [H] | 462.0 |
| C-H | [CH]=Cc1cccc(C(=O)NCC(F)(F)F)c1 + [H] | 464.1 |
| C-H | C=Cc1cc[c]c(C(=O)NCC(F)(F)F)c1 + [H] | 465.0 |
| C-H | C=Cc1[c]ccc(C(=O)NCC(F)(F)F)c1 + [H] | 470.6 |
| C-H | C=Cc1c[c]cc(C(=O)NCC(F)(F)F)c1 + [H] | 472.8 |
| C-C | [CH]=C + O=C(NCC(F)(F)F)c1c[c]ccc1 | 486.2 |
| C-F | C=Cc1cccc(C(=O)NC[C](F)F)c1 + [F] | 535.0 |

**C=Cc1cccc(C(=O)NCC)c1**

| bond | radicals formed | bond dissociation enthalpy (kJ/mol) |
| --- | --- | --- |
| C-C | [CH2]NC(=O)c1cccc(C=C)c1 + [CH3] | 348.4 |
| C-H | C=Cc1cccc(C(=O)N[CH]C)c1 + [H] | 387.3 |
| C-N | C=Cc1cccc(C([NH])=O)c1 + [CH2]C | 394.3 |
| C-N | C=Cc1cccc([C]=O)c1 + CC[NH] | 402.7 |
| C-C | C=Cc1c[c]ccc1 + CCN[C]=O | 422.8 |
| C-H | [CH2]CNC(=O)c1cccc(C=C)c1 + [H] | 428.4 |
| C-H | C=[C]c1cccc(C(=O)NCC)c1 + [H] | 433.0 |
| N-H | C=Cc1cccc(C(=O)[N]CC)c1 + [H] | 444.1 |
| C-H | C=Cc1[c]c(C(=O)NCC)ccc1 + [H] | 461.6 |
| C-H | [CH]=Cc1cccc(C(=O)NCC)c1 + [H] | 464.0 |
| C-H | C=Cc1cc[c]c(C(=O)NCC)c1 + [H] | 464.5 |
| C-H | C=Cc1[c]ccc(C(=O)NCC)c1 + [H] | 470.2 |
| C-H | C=Cc1c[c]cc(C(=O)NCC)c1 + [H] | 471.8 |
| C-C | [CH]=C + CCNC(=O)c1c[c]ccc1 | 485.5 |